## Electron affinities of radicals (computed, isolated molecules, 298.15 K, from a machine-learned potential, ±0.02 eV)

radical: anion | electron affinity (eV)
[O]OCc1cccs1: [O-]OCc1cccs1 | 1.544